# Bond strengths of C=CCCC(=C=O)COC (calculated, isolated molecules, 298.15 K, ±2 kJ/mol)

bond  radicals formed             bond dissociation enthalpy (kJ/mol)
C-C   [CH]=C + [CH2]CC(=C=O)COC   423
C-C   [CH2]C=C + [CH2]C(=C=O)COC  271
C-C   [CH2]CC=C + COC[C]=C=O      383
C-C   C=CCC[C]=C=O + [CH2]OC      365
C-O   [CH2]C(=C=O)CCC=C + C[O]    315
C-O   C=CCCC(=C=O)C[O] + [CH3]    359
C-H   [CH]=CCCC(=C=O)COC + [H]    465
C-H   C=[C]CCC(=C=O)COC + [H]     451
C-H   C=C[CH]CC(=C=O)COC + [H]    357
C-H   C=CC[CH]C(=C=O)COC + [H]    377
C-H   C=CCCC(=C=O)[CH]OC + [H]    375
C-H   [CH2]OCC(=C=O)CCC=C + [H]   404